**Computed electron affinities of radicals (gas phase, 298.15 K, ±2 kJ/mol)**

| radical | anion | electron affinity (kJ/mol) |
| --- | --- | --- |
| [C]#CCC=CC(=O)CCO | [C-]#CCC=CC(=O)CCO | 324 |
| C#CCC=CC(=O)[CH]CO | C#CCC=CC(=O)[CH-]CO | 229 |
| C#CCC=CC(=O)CC[O] | C#CCC=CC(=O)CC[O-] | 230 |